# Computed reaction enthalpies from bond strengths (gas phase, 298.15 K, bond dissociation enthalpies in kcal/mol, from a machine-learned potential, ±0.6 kcal/mol)

2-acetoxythiophene (CC(=O)Oc1cccs1) + chlorine (ClCl) -> O=C(CCl)Oc1cccs1 + hydrogen chloride (Cl); broken C-H in 2-acetoxythiophene (CC(=O)Oc1cccs1) 98.2, Cl-Cl in chlorine (ClCl) 57.8; formed C-Cl in O=C(CCl)Oc1cccs1 75.4, H-Cl in hydrogen chloride (Cl) 103.0; ΔH 156.0 - 178.4 = -22.4 kcal/mol

CC(=O)c1ccc(-c2cccs2)s1 + hydrogen ([H][H]) -> 2-(2-thienyl)thiophene (c1csc(-c2cccs2)c1) + acetaldehyde (CC=O); broken C-C in CC(=O)c1ccc(-c2cccs2)s1 104.5, H-H in hydrogen ([H][H]) 104.1; formed C-H in 2-(2-thienyl)thiophene (c1csc(-c2cccs2)c1) 117.6, C-H in acetaldehyde (CC=O) 89.1; ΔH 208.6 - 206.7 = 1.9 kcal/mol

CC(=O)c1ccc(C#N)s1 + ammonia (N) -> acetamide (CC(N)=O) + 2-cyanothiophene (N#Cc1cccs1); broken C-C in CC(=O)c1ccc(C#N)s1 103.2, N-H in ammonia (N) 107.2; formed C-N in acetamide (CC(N)=O) 98.0, C-H in 2-cyanothiophene (N#Cc1cccs1) 118.1; ΔH 210.4 - 216.1 = -5.7 kcal/mol

CC(=O)c1ccc(C2CO2)s1 + water (O) -> CC(=O)c1ccc(O)s1 + ethylene oxide (C1CO1); broken C-C in CC(=O)c1ccc(C2CO2)s1 113.2, O-H in water (O) 118.6; formed C-O in CC(=O)c1ccc(O)s1 111.6, C-H in ethylene oxide (C1CO1) 103.9; ΔH 231.8 - 215.5 = 16.3 kcal/mol

CC(=O)c1ccc(S(C)(=O)=O)s1 + chloromethane (CCl) -> methane (C) + CC(=O)c1cc(Cl)c(S(C)(=O)=O)s1; broken H-C in CC(=O)c1ccc(S(C)(=O)=O)s1 117.3, C-Cl in chloromethane (CCl) 83.6; formed H-C in methane (C) 104.7, C-Cl in CC(=O)c1cc(Cl)c(S(C)(=O)=O)s1 97.6; ΔH 200.9 - 202.3 = -1.4 kcal/mol

CC(C)(C)c1ccc(S(C)(=O)=O)s1 + water (O) -> CS(=O)(=O)c1ccc(O)s1 + isobutane (CC(C)C); broken C-C in CC(C)(C)c1ccc(S(C)(=O)=O)s1 105.6, O-H in water (O) 118.6; formed C-O in CS(=O)(=O)c1ccc(O)s1 111.4, C-H in isobutane (CC(C)C) 96.8; ΔH 224.2 - 208.2 = 16.0 kcal/mol